Isomers (computed, isolated molecules, 298.15 K)

C11H16F3N3O5 (±0.3 kcal/mol)

isomer: enthalpy above the lowest of these (kcal/mol)
- CC(=O)N[C@@H]1[C@@]2(N)[C@H](OC(F)(F)F)[C@@H](O)C[C@H](N)[C@@]12C(=O)O: 0.0
- CC(=O)N[C@@H]1[C@@]2(N)[C@H](OC(F)(F)F)[C@@H](O)C[C@H](N)[C@]12C(=O)O: 34.4

C4H12NPSi (±0.3 kcal/mol)

- CP(C)CC(=N)[SiH3]: 0.0
- CP(C)/C=N/C[SiH3]: 5.5

C6H9ClN4O2 (±0.6 kcal/mol)

- Nc1nc(Cl)nnc1OCCCO: 0.0
- COC(=O)[C@@H](Cl)c1cc(NN)[nH]n1: 12.3

C9H16ClF3N2 (±0.2 kcal/mol)

- CN(C)[C@@H]1NCC[C@@H](C(F)F)[C@@H](F)[C@@H]1Cl: 0.0
- CN(C)[C@@H]1NCC[C@@H](C(F)F)[C@H](F)[C@@H]1Cl: 0.5
- CN(C)[C@@H]1NCC[C@@H](C(F)F)[C@@H](F)[C@H]1Cl: 0.8
- CN(C)[C@@H]1NCC[C@@H](C(F)F)[C@H](F)[C@H]1Cl: 1.5